Computed conformers (isolated molecules, atoms numbered as in the SMILES, hydrogens last, ±0.4 kJ/mol)

O=C(CO)c1cccc(Cc2ccccc2)c1

conformer: shape | energy above the lowest (kJ/mol)
- 1: O1-C2-C3-O4 0°; C2-C3-O4-H20 0°; O1-C2-C5-C6 0°; C8-C9-C10-C11 -131°; C9-C10-C11-C12 -114°; hydrogen bond O4-H···O1 1.98 Å | 0.0
- 2: O1-C2-C3-O4 0°; C2-C3-O4-H20 1°; O1-C2-C5-C6 -1°; C8-C9-C10-C11 -127°; C9-C10-C11-C12 -131°; hydrogen bond O4-H···O1 1.98 Å | 0.4
- 3: O1-C2-C3-O4 1°; C2-C3-O4-H20 0°; O1-C2-C5-C6 -179°; C8-C9-C10-C11 -59°; C9-C10-C11-C12 -59°; hydrogen bond O4-H···O1 1.98 Å | 0.5
- 4: O1-C2-C3-O4 0°; C2-C3-O4-H20 0°; O1-C2-C5-C6 178°; C8-C9-C10-C11 -59°; C9-C10-C11-C12 -63°; hydrogen bond O4-H···O1 1.98 Å | 0.5
- 5: O1-C2-C3-O4 -1°; C2-C3-O4-H20 1°; O1-C2-C5-C6 179°; C8-C9-C10-C11 47°; C9-C10-C11-C12 -118°; hydrogen bond O4-H···O1 1.98 Å | 0.5

O=C(CO)c1cccc(F)c1

- 1: O1-C2-C3-O4 -1°; C2-C3-O4-H14 1°; O1-C2-C5-C6 -180°; hydrogen bond O4-H···O1 1.99 Å | 0.0
- 2: O1-C2-C3-O4 -122°; C2-C3-O4-H14 70°; O1-C2-C5-C6 -178° | 18.4
- 3: O1-C2-C3-O4 -122°; C2-C3-O4-H14 -59°; O1-C2-C5-C6 -158° | 24.0